## Calculated deprotonation enthalpies (isolated molecules, 298.15 K, ±2 kJ/mol)

### COOC(=O)CB(O)O

| ion formed | atom | deprotonation enthalpy (kJ/mol) |
| --- | --- | --- |
| COOC(=O)[CH-]B(O)O | C | 1438.6 |
| COOC(=O)CB([O-])O | O | 1449.7 |

### COOC(=O)CC#N

| ion formed | atom | deprotonation enthalpy (kJ/mol) |
| --- | --- | --- |
| COOC(=O)[CH-]C#N | C | 1400.5 |

### COOC(=O)CC(=O)OC

| ion formed | atom | deprotonation enthalpy (kJ/mol) |
| --- | --- | --- |
| COOC(=O)[CH-]C(=O)OC | C | 1434.9 |